# Tautomers (calculated, isolated molecules, 298.15 K, machine-learned potential, ±0.4 kcal/mol)

| tautomer A | tautomer B | ΔH (A to B) (kcal/mol) | ΔG (A to B) (kcal/mol) |
| --- | --- | --- | --- |
| C#CC=C(O)CN(C)C | C#CCC(O)=CN(C)C | 3.5 | 3.0 |
| C#CCC(=O)CN(C)C | C#CCC(O)=CN(C)C | 5.1 | 5.3 |
| NCOC(O)=COO | NCOC(=O)COO | -23.7 | -22.7 |
| CC(=O)NC=O | CC(=O)N=CO | 9.9 | 11.0 |
| C=C(O)NC=O | CC(=O)N=CO | -8.3 | -8.6 |
| CC(O)=NC=O | CC(=O)N=CO | 0.1 | 0.3 |
| C=C(O)N=CO | CC(=O)N=CO | -19.4 | -19.5 |
| NC(=O)CSC=C(N)O | NC(=O)CSCC(N)=O | -20.0 | -19.6 |
| N=C(O)CSC=C(N)O | NC(=O)CSCC(N)=O | -33.0 | -32.9 |
| NC(O)=CSC=C(N)O | NC(=O)CSCC(N)=O | -37.9 | -37.8 |
| N=C(O)CSCC(N)=O | NC(=O)CSCC(N)=O | -12.4 | -13.0 |
| CCCOC(S)=CC#N | CCCOC(=S)CC#N | -8.3 | -8.0 |